Binding of pairs of molecules, calculated (gas phase, best geometry found, against the relaxed molecules far apart, ±0.1 kcal/mol)

| pair | binding energy (kcal/mol) | closest contact |
| --- | --- | --- |
| hydronium, [OH3+] with chloroform, ClC(Cl)Cl | 20.1 | H···Cl 2.10 Å |
| cyanide, [C-]#N with 2-pyridone, O=c1cccc[nH]1 | 23.7 | N···H 1.82 Å |
| FC(F)CBr with toluene, Cc1ccccc1 | 5.6 | F···H 2.57 Å |
| C[C@@H]([SiH3])C=O with chlorobenzene, Clc1ccccc1 | 4.8 | H···C 2.84 Å |
| C[C@@H](F)P(C)C with benzonitrile, N#Cc1ccccc1 | 5.0 | H···N 2.68 Å |
| N/N=C/CCl with fluorobenzene, Fc1ccccc1 | 5.1 | H···C 2.80 Å |
| methyl formate, COC=O with methyl formate, COC=O | 4.4 | O···H 2.41 Å |
| C[C@@H](Br)C(N)=O with formamide, NC=O | 14.8 | H···O 1.84 Å |
| NC(=O)CS with acetaldehyde, CC=O | 7.5 | H···O 2.34 Å |
| C/C(O)=C/CF with pyridine, c1ccncc1 | 10.2 | H···N 1.84 Å |
| NCC(=O)Cl with chloroform, ClC(Cl)Cl | 5.4 | N···H 2.27 Å |
| N=CC1CC1 with formamide, NC=O | 8.6 | N···H 2.04 Å |